## Vibrations (computed, isolated molecules, harmonic)

### C=C(C)[C@H]1C=C[C@H](C(C)(C)C)C=C1, C13H20

Vibrational wavenumbers, cm⁻¹: 23, 42, 59, 120, 124, 170, 213, 248, 255, 277, 278, 320, 326, 348, 397, 407, 409, 467, 492, 506, 549, 584, 648, 680, 729, 762, 809, 857, 881, 914, 927, 940, 951, 951, 960, 989, 995, 1010, 1013, 1028, 1042, 1051, 1053, 1076, 1119, 1189, 1206, 1224, 1255, 1266, 1270, 1310, 1330, 1340, 1368, 1401, 1401, 1409, 1413, 1428, 1445, 1453, 1483, 1485, 1492, 1496, 1501, 1508, 1516, 1527, 1681, 1699, 1729, 2973, 3002, 3025, 3027, 3031, 3034, 3095, 3096, 3100, 3104, 3111, 3114, 3116, 3130, 3140, 3148, 3150, 3175, 3177, 3228
Zero-point energy: 776.4 kJ/mol
Entropy at 298.15 K (vibrations below 60 cm^-1 counted as 60): 488.1 J/(mol K)
Rotational constants (GHz): 1.898, 0.424, 0.413

### O=[N+]([O-])c1cocc1S, C4H3NO3S

Vibrational wavenumbers, cm⁻¹: 16, 158, 202, 210, 267, 289, 412, 474, 591, 600, 612, 745, 773, 835, 843, 881, 943, 1074, 1091, 1204, 1239, 1281, 1388, 1432, 1544, 1568, 1618, 2723, 3295, 3306
Zero-point energy: 189.1 kJ/mol
Entropy at 298.15 K (vibrations below 60 cm^-1 counted as 60): 372.0 J/(mol K)
Rotational constants (GHz): 1.844, 1.465, 0.816

### C(=N\C1CC1)/c1nnns1, C5H6N4S

Vibrational wavenumbers, cm⁻¹: 51, 83, 101, 151, 260, 322, 326, 444, 505, 590, 618, 668, 714, 746, 780, 836, 890, 910, 937, 982, 988, 1041, 1055, 1077, 1122, 1205, 1207, 1227, 1264, 1296, 1326, 1404, 1463, 1483, 1511, 1678, 3086, 3122, 3158, 3162, 3250, 3262
Zero-point energy: 300.9 kJ/mol
Entropy at 298.15 K (vibrations below 60 cm^-1 counted as 60): 395.4 J/(mol K)
Rotational constants (GHz): 4.038, 0.538, 0.493

### CC(=O)NCc1cccc(NC(C)=O)c1, C11H14N2O2

Vibrational wavenumbers, cm⁻¹: 26, 30, 41, 47, 62, 70, 85, 145, 172, 218, 254, 292, 324, 342, 392, 436, 438, 478, 529, 536, 555, 612, 620, 627, 670, 682, 721, 792, 818, 852, 904, 918, 927, 988, 1001, 1004, 1013, 1024, 1047, 1057, 1060, 1107, 1114, 1187, 1203, 1255, 1269, 1283, 1312, 1346, 1350, 1390, 1404, 1407, 1453, 1479, 1480, 1480, 1495, 1498, 1531, 1554, 1578, 1642, 1660, 1738, 1761, 3053, 3058, 3072, 3128, 3130, 3140, 3152, 3166, 3167, 3172, 3195, 3257, 3632, 3653
Zero-point energy: 626.6 kJ/mol
Entropy at 298.15 K (vibrations below 60 cm^-1 counted as 60): 531.4 J/(mol K)
Rotational constants (GHz): 0.947, 0.318, 0.255

### C[C@@H]1OCSCC[C@@H]2C[C@@H](C(N)=O)N[C@@H]21, C10H18N2O2S

Vibrational wavenumbers, cm⁻¹: 41, 62, 76, 110, 140, 159, 176, 211, 223, 257, 270, 294, 332, 350, 360, 386, 448, 459, 512, 522, 546, 569, 638, 657, 694, 726, 733, 766, 775, 806, 852, 865, 894, 905, 936, 968, 979, 994, 1016, 1042, 1060, 1098, 1104, 1115, 1120, 1143, 1165, 1187, 1198, 1212, 1254, 1272, 1285, 1305, 1314, 1326, 1328, 1346, 1349, 1368, 1374, 1387, 1400, 1410, 1418, 1421, 1458, 1482, 1484, 1489, 1493, 1500, 1512, 1584, 1762, 3006, 3020, 3022, 3031, 3043, 3051, 3057, 3068, 3071, 3082, 3115, 3117, 3120, 3128, 3132, 3528, 3578, 3731
Zero-point energy: 749.9 kJ/mol
Entropy at 298.15 K (vibrations below 60 cm^-1 counted as 60): 502.1 J/(mol K)
Rotational constants (GHz): 1.039, 0.357, 0.299

### C[C@@H]1OCSCC[C@@H]2C[C@@H](C(N)=O)N[C@H]21, C10H18N2O2S

Vibrational wavenumbers, cm⁻¹: 38, 62, 78, 88, 142, 192, 204, 240, 250, 277, 285, 291, 323, 345, 378, 418, 430, 446, 490, 510, 517, 566, 581, 653, 682, 697, 735, 766, 780, 815, 841, 857, 902, 926, 954, 976, 978, 1011, 1024, 1045, 1063, 1083, 1097, 1121, 1125, 1135, 1145, 1176, 1184, 1226, 1249, 1272, 1289, 1296, 1302, 1308, 1329, 1346, 1353, 1360, 1374, 1386, 1391, 1408, 1412, 1414, 1460, 1461, 1480, 1485, 1494, 1501, 1516, 1588, 1761, 3011, 3033, 3037, 3041, 3045, 3052, 3061, 3064, 3068, 3078, 3112, 3114, 3118, 3127, 3131, 3557, 3591, 3740
Zero-point energy: 749.8 kJ/mol
Entropy at 298.15 K (vibrations below 60 cm^-1 counted as 60): 499.2 J/(mol K)
Rotational constants (GHz): 0.954, 0.382, 0.320